Geometry, calculated (isolated molecules, Å, at the energy minimum)

25
C10H12O2Si
H 3.4674 2.1567 0.6266
C -2.7869 -0.6401 2.0134
H 1.1491 -1.2315 -0.5967
O 2.7647 1.7691 -2.4698
H 0.7289 1.7806 -0.4582
C 1.8670 1.0764 -2.0871
H -0.0567 -1.3377 -2.6408
H 3.6858 -0.2164 0.1843
H -0.0033 -2.3151 1.0533
O 1.1492 0.2907 -2.9293
H 2.1913 0.5546 1.9035
Si 2.7647 0.8662 0.5794
C -0.7562 -1.5380 1.0802
C 0.0784 -0.3455 -2.2200
H -3.4362 1.2299 1.1802
H -1.5609 1.4014 -0.3931
H -1.8879 -2.4866 2.6352
C -1.8188 -1.6350 1.9734
C -1.6242 0.5453 0.2668
C 1.3585 0.9107 -0.6699
H -0.8327 0.2368 -2.3631
C -0.6448 -0.4494 0.2181
H -3.6131 -0.7123 2.7059
C 0.5035 -0.3625 -0.7487
C -2.6867 0.4516 1.1562

Structure: O=C1OC[C@H](c2ccccc2)[C@H]1[SiH3]